Acidities of CCc1cnn(CO)c1, computed (isolated molecules, 298.15 K, ±0.02 eV)

ion formed	atom	deprotonation enthalpy (eV)
CCc1cnn(C[O-])c1	O	15.519